## Computed reaction energies (isolated molecules, 298.15 K, ±0.6 kcal/mol)

| reaction | type | heat of reaction (kcal/mol) | Gibbs energy of reaction (kcal/mol) | log10 K |
| --- | --- | --- | --- | --- |
| N#CCC(=O)Nc1cccc(Cl)c1 + C → CC#N + CC(=O)Nc1cccc(Cl)c1 | exchange of groups with methane | -0.1 | -2.2 | 1.6 |
| CC(C=O)CCl + C → C=O + CC(C)CCl | exchange of groups with methane | 9.3 | 8.3 | -6.1 |
| NC(=O)c1ccc(S)s1 + C → Cc1ccc(S)s1 + NC=O | exchange of groups with methane | 7.7 | 5.1 | -3.7 |
| Nc1ccc2nc(Br)[nH]c2c1 + ClCl → Nc1ccc2nc(Br)[nH]c2c1Cl + Cl | chlorination of the aromatic ring | -30.5 | -29.9 | 21.9 |
| CCC(O)(C#N)CB(O)O + ClCl → CCC(O)(C#N)C(Cl)B(O)O + Cl | chlorination of a saturated carbon | -27.1 | -26.6 | 19.5 |
| COC(=O)CC(=O)N(C)CC(=O)O + CO → COC(=O)CC(=O)N(C)CC(=O)OC + O | esterification with methanol | -4.6 | -3.4 | 2.5 |
| CC(C#N)CC[N+](=O)[O-] + O → CC(CC[N+](=O)[O-])C(N)=O | addition of water to the C≡N bond | -20.1 | -8.3 | 6.1 |
| O=NOC=CCCl + O → O=NOC=CCO + Cl | exchange of chlorine for hydroxyl | 5.6 | 6.1 | -4.5 |
| COC1CCCOC1 + ClCl → ClCOC1CCCOC1 + Cl | chlorination of a saturated carbon | -32.5 | -31.7 | 23.2 |
| CC(=O)N=CC(F)F + ClCl → O=C(CCl)N=CC(F)F + Cl | chlorination of a saturated carbon | -23.5 | -22.8 | 16.7 |